Tautomers (computed, gas phase, 298.15 K, ±0.5 kcal/mol):

tautomer A: tautomer B; ΔH (A to B) (kcal/mol); ΔG (A to B) (kcal/mol)
C#CC(CC1CC1)=C(O)O: C#CC(CC1CC1)C(=O)O; -15.7; -15.6